Computed geometry and vibrations of C/C(Cl)=C/c1ccc(C#N)cc1, C10H8ClN (gas phase, Å, at the energy minimum)

20
C10H8ClN
C -3.2326 0.8237 -1.9300
C -2.0687 0.8498 -0.9966
Cl -1.9901 2.3035 -0.0515
C -1.1510 -0.1201 -0.9099
C 0.0452 -0.2243 -0.0673
C 0.1288 0.2868 1.2324
C 1.2870 0.1356 1.9782
C 2.3867 -0.5309 1.4360
C 3.5857 -0.6806 2.2075
N 4.5539 -0.8008 2.8318
C 2.3132 -1.0618 0.1475
C 1.1481 -0.9143 -0.5857
H -4.1660 0.8933 -1.3725
H -3.2323 -0.0975 -2.5080
H -3.1914 1.6740 -2.6098
H -1.2945 -0.9390 -1.6061
H -0.7178 0.7908 1.6692
H 1.3436 0.5283 2.9828
H 3.1624 -1.5855 -0.2658
H 1.0900 -1.3310 -1.5822

Vibrational wavenumbers, cm⁻¹: 28, 60, 103, 143, 168, 208, 254, 290, 322, 397, 408, 438, 507, 540, 553, 563, 639, 678, 732, 757, 828, 853, 855, 882, 978, 992, 1030, 1041, 1068, 1124, 1141, 1200, 1226, 1243, 1306, 1331, 1354, 1420, 1440, 1479, 1497, 1546, 1602, 1658, 1701, 2280, 3044, 3115, 3139, 3155, 3185, 3205, 3212, 3234
Zero-point energy: 395.7 kJ/mol
Entropy at 298.15 K (vibrations below 60 cm^-1 counted as 60): 437.7 J/(mol K)
Rotational constants (GHz): 2.427, 0.366, 0.326